**Computed enthalpies of isomers (isolated molecules, 298.15 K, from a machine-learned potential, ±0.016 eV)**

**C4H4N2O2**

| isomer | enthalpy above the lowest of these (eV) |
| --- | --- |
| O=C(O)n1cccn1 | 0.000 |
| O/N=C\c1cnco1 | 2.175 |
| O=[N+]([O-])c1cc[nH]c1 | 2.974 |
| N#CC/C=C/[N+](=O)[O-] | 3.678 |
| O=[N+]([O-])n1cccc1 | 3.897 |
| CC(=O)c1ncon1 | 1.472 |

**C6H5ClN2O**

| isomer | enthalpy above the lowest of these (eV) |
| --- | --- |
| NC(=O)c1ncccc1Cl | 0.276 |
| NC(=O)c1cc(Cl)ccn1 | 0.000 |
| CC(=O)c1nccc(Cl)n1 | 0.936 |

**C8H9F4NO**

| isomer | enthalpy above the lowest of these (eV) |
| --- | --- |
| N#C[C@@]1(COC(F)(F)F)CCC[C@H]1F | 0.068 |
| N#C[C@@]1(COC(F)(F)F)CCC[C@@H]1F | 0.000 |